Electron affinities of radicals (computed, isolated molecules, 298.15 K, ±0.6 kcal/mol)

radical: anion, electron affinity (kcal/mol)
CN(C)c1nc(CS)nn1C#CN[O]: CN(C)c1nc(CS)nn1C#CN[O-], 46.8
CN(C)c1nc(C[S])nn1C#CNO: CN(C)c1nc(C[S-])nn1C#CNO, 50.0
[CH2]C(=O)CC(=O)C=CCOC: [CH2-]C(=O)CC(=O)C=CCOC, 53.0
CN(C)c1nc(CS)nn1C#C[N]O: CN(C)c1nc(CS)nn1C#C[N-]O, 56.7
C#C[CH]C(=O)C=CC(O)c1ccc(C)cc1: C#C[CH-]C(=O)C=CC(O)c1ccc(C)cc1, 63.0
C#CCC(=O)C=CC([O])c1ccc(C)cc1: C#CCC(=O)C=CC([O-])c1ccc(C)cc1, 64.3
C[N]C(=O)c1cccc(C(C)(C)C)c1: C[N-]C(=O)c1cccc(C(C)(C)C)c1, 65.8
N#Cc1nccc(C[O])n1: N#Cc1nccc(C[O-])n1, 66.6
COCC=CC(=O)[CH]C(C)=O: COCC=CC(=O)[CH-]C(C)=O, 68.3
[C]#CCC(=O)C=CC(O)c1ccc(C)cc1: [C-]#CCC(=O)C=CC(O)c1ccc(C)cc1, 83.1
[O]P(=O)(O)OCC(O)C1CCC1: O=P([O-])(O)OCC(O)C1CCC1, 109.3